Conformers, calculated (gas phase, atoms numbered as in the SMILES, hydrogens last, ±0.4 kJ/mol):

C#CC[C@@H](C)[C@@]1(Cl)CC[C@H](C)[C@@H]1C(F)F

| conformer | shape | ΔE (kJ/mol) |
| --- | --- | --- |
| 1 | C2-C3-C4-C5 -64°; C3-C4-C6-Cl7 159°; C10-C12-C13-F14 179° | 0.0 |
| 2 | C2-C3-C4-C5 55°; C3-C4-C6-Cl7 166°; C10-C12-C13-F14 61° | 3.1 |
| 3 | C2-C3-C4-C5 158°; C3-C4-C6-Cl7 174°; C10-C12-C13-F14 -175° | 9.6 |
| 4 | C2-C3-C4-C5 67°; C3-C4-C6-Cl7 -174°; C10-C12-C13-F14 56° | 10.9 |
| 5 | C2-C3-C4-C5 62°; C3-C4-C6-Cl7 -64°; C10-C12-C13-F14 73° | 11.0 |

C#CC[C@@H](C)[C@]1(Cl)CC[C@@H](C)[C@@H]1C(F)F

| conformer | shape | ΔE (kJ/mol) |
| --- | --- | --- |
| 1 | C2-C3-C4-C5 73°; C3-C4-C6-Cl7 -57°; C10-C12-C13-F14 -57° | 0.0 |
| 2 | C2-C3-C4-C5 178°; C3-C4-C6-Cl7 -49°; C10-C12-C13-F14 60° | 3.8 |
| 3 | C2-C3-C4-C5 70°; C3-C4-C6-Cl7 -54°; C10-C12-C13-F14 -68° | 6.4 |
| 4 | C2-C3-C4-C5 -37°; C3-C4-C6-Cl7 -59°; C10-C12-C13-F14 -58° | 13.8 |
| 5 | C2-C3-C4-C5 66°; C3-C4-C6-Cl7 166°; C10-C12-C13-F14 -57° | 18.4 |

C#CC[C@@H](C)[C@@]1(S(N)(=O)=O)C[C@H](S(N)(=O)=O)CCS1

| conformer | shape | ΔE (kJ/mol) |
| --- | --- | --- |
| 1 | C2-C3-C4-C5 66°; C3-C4-C6-S7 -78°; C4-C6-S7-N8 169°; C6-S7-N8-H27 110°; C11-C12-S13-N14 175°; C4 on C6 axial; S7 on C6 equatorial; S13 on C12 equatorial | 0.0 |
| 2 | C2-C3-C4-C5 65°; C3-C4-C6-S7 -78°; C4-C6-S7-N8 171°; C6-S7-N8-H27 -123°; C11-C12-S13-N14 -61°; C4 on C6 axial; S7 on C6 equatorial; S13 on C12 equatorial | 0.4 |
| 3 | C2-C3-C4-C5 68°; C3-C4-C6-S7 75°; C4-C6-S7-N8 65°; C6-S7-N8-H27 115°; C11-C12-S13-N14 179° | 0.8 |
| 4 | C2-C3-C4-C5 66°; C3-C4-C6-S7 78°; C4-C6-S7-N8 -175°; C6-S7-N8-H27 111°; C11-C12-S13-N14 64° | 3.2 |
| 5 | C2-C3-C4-C5 65°; C3-C4-C6-S7 -175°; C4-C6-S7-N8 -51°; C6-S7-N8-H27 -62°; C11-C12-S13-N14 178° | 6.8 |

C#CC[C@@H](C)[C@]1(S(N)(=O)=O)C[C@H](S(N)(=O)=O)CCS1

| conformer | shape | ΔE (kJ/mol) |
| --- | --- | --- |
| 1 | C2-C3-C4-C5 69°; C3-C4-C6-S7 74°; C4-C6-S7-N8 57°; C6-S7-N8-H27 96°; C11-C12-S13-N14 -64°; C4 on C6 equatorial; S7 on C6 axial; S13 on C12 equatorial | 0.0 |
| 2 | C2-C3-C4-C5 -61°; C3-C4-C6-S7 51°; C4-C6-S7-N8 -80°; C6-S7-N8-H27 124°; C11-C12-S13-N14 -61°; C4 on C6 equatorial; S7 on C6 axial; S13 on C12 equatorial | 2.8 |
| 3 | C2-C3-C4-C5 135°; C3-C4-C6-S7 53°; C4-C6-S7-N8 49°; C6-S7-N8-H27 119°; C11-C12-S13-N14 173°; C4 on C6 equatorial; S7 on C6 axial; S13 on C12 equatorial | 3.3 |
| 4 | C2-C3-C4-C5 72°; C3-C4-C6-S7 -174°; C4-C6-S7-N8 72°; C6-S7-N8-H27 -128°; C11-C12-S13-N14 62°; C4 on C6 equatorial; S7 on C6 axial; S13 on C12 equatorial | 4.0 |
| 5 | C2-C3-C4-C5 -40°; C3-C4-C6-S7 -61°; C4-C6-S7-N8 65°; C6-S7-N8-H27 115°; C11-C12-S13-N14 -65°; C4 on C6 equatorial; S7 on C6 axial; S13 on C12 equatorial | 4.9 |